## Electron affinities of radicals (calculated, isolated molecules, 298.15 K, from a machine-learned potential, ±0.019 eV)

radical	anion	electron affinity (eV)
C#CC[C]1CC1=O	C#CC[C-]1CC1=O	2.060
C=C(C)[C]1CC1=O	C=C(C)[C-]1CC1=O	2.078
C#C[C]1CC1=O	C#C[C-]1CC1=O	2.365
[C]#CC1CC1=O	[C-]#CC1CC1=O	3.181
[C]#CCC1CC1=O	[C-]#CCC1CC1=O	3.229